# Electron affinities of radicals, computed (gas phase, 298.15 K, ±2 kJ/mol)

radical,anion,electron affinity (kJ/mol)
[O]c1nc(C2CC2)cs1,[O-]c1nc(C2CC2)cs1,236
CSc1cc([NH])[nH]n1,CSc1cc([NH-])[nH]n1,173
CSC1=N[N]C(N)=C1,CSc1cc(N)[n-]n1,219
CC(C)(C)c1ccc2c(c1)[N]C(Cl)=N2,CC(C)(C)c1ccc2nc(Cl)[n-]c2c1,327
[CH2]S(=O)(=O)CC(=O)CCCO,[CH2-]S(=O)(=O)CC(=O)CCCO,281
CS(=O)(=O)[CH]C(=O)CCCO,CS(=O)(=O)[CH-]C(=O)CCCO,318
CS(=O)(=O)CC(=O)[CH]CCO,CS(=O)(=O)CC(=O)[CH-]CCO,282
CC(C)(C)c1cc([O])cc(C=O)c1,CC(C)(C)c1cc([O-])cc(C=O)c1,260